## Tautomeric equilibria (calculated, gas phase, 298.15 K, machine-learned potential, ±0.02 eV)

{"tautomer_a": "COc1cnc(C)nc1", "tautomer_b": "C=C1N=CC(OC)=CN1", "delta_h_a_to_b_ev": 1.196, "delta_g_a_to_b_ev": 1.205}
{"tautomer_a": "CC(=O)Oc1ncc([N+](=O)[O-])cn1", "tautomer_b": "C=C(O)Oc1ncc([N+](=O)[O-])cn1", "delta_h_a_to_b_ev": 0.914, "delta_g_a_to_b_ev": 0.967}
{"tautomer_a": "CN(CCl)C(=O)CC#N", "tautomer_b": "CN(CCl)C(O)=CC#N", "delta_h_a_to_b_ev": 0.470, "delta_g_a_to_b_ev": 0.501}
{"tautomer_a": "O=C(C=CC(O)Cl)C1CC1", "tautomer_b": "OC(C=CC(O)Cl)=C1CC1", "delta_h_a_to_b_ev": 0.902, "delta_g_a_to_b_ev": 0.860}
{"tautomer_a": "COC(=O)C1CCC1C=O", "tautomer_b": "COC(=O)C1CCC1=CO", "delta_h_a_to_b_ev": 0.284, "delta_g_a_to_b_ev": 0.324}
{"tautomer_a": "COC(=O)C1CCC1C=O", "tautomer_b": "COC(O)=C1CCC1C=O", "delta_h_a_to_b_ev": 1.083, "delta_g_a_to_b_ev": 1.099}
{"tautomer_a": "COC(=O)C1CCC1C=O", "tautomer_b": "COC(O)=C1CCC1=CO", "delta_h_a_to_b_ev": 1.363, "delta_g_a_to_b_ev": 1.366}
{"tautomer_a": "C[Si](C)(C)n1cc(O)nn1", "tautomer_b": "C[Si](C)(C)N1CC(=O)N=N1", "delta_h_a_to_b_ev": 0.489, "delta_g_a_to_b_ev": 0.477}
{"tautomer_a": "COC1CC(N(C)C)C(=O)O1", "tautomer_b": "COC1CC(N(C)C)=C(O)O1", "delta_h_a_to_b_ev": 0.952, "delta_g_a_to_b_ev": 0.919}
{"tautomer_a": "CCCC(=O)CC(C)(C)C", "tautomer_b": "CCCC(O)=CC(C)(C)C", "delta_h_a_to_b_ev": 0.544, "delta_g_a_to_b_ev": 0.524}
{"tautomer_a": "CCCC(=O)CC(C)(C)C", "tautomer_b": "CCC=C(O)CC(C)(C)C", "delta_h_a_to_b_ev": 0.474, "delta_g_a_to_b_ev": 0.453}